## Geometry and vibrations, calculated (isolated molecules, Å, at the energy minimum)

### CCc1ccc(C(N)=O)s1, C7H9NOS

Harmonic vibrations (cm^-1): 29, 56, 90, 146, 193, 222, 309, 333, 358, 381, 455, 499, 552, 574, 617, 664, 694, 752, 766, 795, 820, 896, 966, 1039, 1076, 1094, 1097, 1133, 1201, 1248, 1298, 1351, 1381, 1388, 1416, 1491, 1504, 1506, 1518, 1582, 1628, 1747, 3042, 3045, 3087, 3123, 3125, 3201, 3216, 3597, 3728
Zero-point energy: 395 kJ/mol
Entropy at 298.15 K (vibrations below 60 cm^-1 counted as 60): 420.9 J/(mol K)
Rotational constants (GHz): 2.914, 0.671, 0.575

19
CCc1ccc(C(N)=O)s1
C 0.2387 0.1003 -1.3574
H -1.0069 -1.6532 -1.8558
S -0.5702 0.4421 1.0423
C 0.4219 0.9222 -0.2756
C -2.2387 -1.7216 0.8113
H 3.0853 0.9568 0.4916
C 1.3560 2.0863 -0.1587
C 2.5113 1.8271 0.8061
C -1.2294 -0.8699 0.1518
N -2.5970 -2.8513 0.1298
H 1.7437 2.3010 -1.1550
H 2.1414 1.6377 1.8128
C -0.7079 -0.9263 -1.1150
H 0.7590 0.2383 -2.2937
H 0.8029 2.9708 0.1617
O -2.7388 -1.4157 1.8779
H -1.9745 -3.2341 -0.5565
H -3.1766 -3.4962 0.6371
H 3.1797 2.6859 0.8452

### CC(C)CNS(=O)(=O)CN(C)C, C7H18N2O2S

Harmonic vibrations (cm^-1): 39, 58, 77, 87, 120, 167, 214, 218, 231, 248, 260, 280, 296, 309, 333, 352, 396, 416, 426, 447, 466, 531, 557, 589, 763, 833, 852, 876, 930, 934, 949, 967, 984, 1070, 1078, 1119, 1126, 1156, 1163, 1177, 1189, 1197, 1207, 1284, 1301, 1313, 1331, 1349, 1372, 1392, 1401, 1408, 1424, 1446, 1456, 1472, 1482, 1488, 1494, 1499, 1503, 1505, 1512, 1516, 1523, 1527, 2960, 2964, 2990, 3023, 3028, 3031, 3044, 3081, 3095, 3098, 3105, 3109, 3116, 3118, 3120, 3127, 3161, 3600
Zero-point energy: 691 kJ/mol
Entropy at 298.15 K (vibrations below 60 cm^-1 counted as 60): 499.3 J/(mol K)
Rotational constants (GHz): 1.000, 0.648, 0.465

30
CC(C)CNS(=O)(=O)CN(C)C
C 1.5001 -0.9357 0.7625
C 2.4978 -1.5838 1.7138
C -1.2831 1.3193 0.3304
H -2.6906 -1.4549 -0.8474
H -2.0099 2.0878 0.6256
O -0.2116 2.9375 -1.3993
H 0.7721 -2.8205 -0.0124
H -3.2761 -0.5022 0.5277
H -3.6095 1.3644 -1.0957
S 0.1640 2.2217 -0.2216
H 1.0033 0.6685 -1.5432
C -2.3870 -0.7633 -0.0634
H 2.2910 1.0519 1.0940
H -1.6739 -1.2716 0.5836
H 0.3894 -1.4422 -1.0382
O 0.6775 2.8910 0.9312
C 2.0849 0.3825 0.2608
H 2.0414 -2.0833 -0.9866
H -2.9548 0.3329 -2.3837
H -0.9684 0.7828 1.2234
H 3.0369 0.1791 -0.2354
H 2.1023 -2.5144 2.1187
H -2.2137 1.9061 -2.0572
C -2.6885 1.0425 -1.6027
N 1.2656 1.1299 -0.6855
C 1.1527 -1.8707 -0.3881
H 2.7366 -0.9245 2.5481
H 0.5874 -0.7161 1.3237
H 3.4276 -1.8160 1.1912
N -1.7637 0.4012 -0.6744

### CS[C@]1(NB(O)O)O[C@H](C)CC[C@H]1NC(=O)Nc1cnccn1, C12H20BN5O4S

Harmonic vibrations (cm^-1): 14, 28, 39, 52, 61, 63, 75, 88, 98, 110, 130, 138, 177, 192, 217, 223, 229, 239, 249, 270, 290, 318, 330, 368, 388, 422, 424, 461, 469, 482, 491, 508, 524, 550, 563, 588, 620, 632, 655, 681, 685, 704, 719, 738, 764, 782, 804, 824, 850, 853, 878, 899, 922, 929, 936, 966, 978, 982, 986, 999, 1028, 1036, 1047, 1065, 1087, 1093, 1098, 1133, 1156, 1168, 1178, 1186, 1210, 1221, 1256, 1265, 1279, 1306, 1318, 1348, 1352, 1352, 1357, 1383, 1389, 1398, 1411, 1411, 1427, 1451, 1474, 1480, 1492, 1494, 1499, 1505, 1510, 1513, 1525, 1579, 1606, 1637, 1769, 2997, 3042, 3048, 3052, 3067, 3095, 3100, 3116, 3124, 3132, 3140, 3152, 3160, 3191, 3212, 3462, 3590, 3630, 3737, 3886
Zero-point energy: 910 kJ/mol
Entropy at 298.15 K (vibrations below 60 cm^-1 counted as 60): 672.2 J/(mol K)
Rotational constants (GHz): 0.348, 0.158, 0.148

43
CS[C@]1(NB(O)O)O[C@H](C)CC[C@H]1NC(=O)Nc1cnccn1
C 1.2030 -1.4355 -2.9888
H 1.9980 -0.8814 -3.4864
C -2.6311 -1.6128 1.6867
C -2.2307 0.7805 0.9561
H -0.6197 2.6792 -2.0633
C 0.4512 -0.5265 -2.0455
C -3.5362 -2.4495 2.3757
C -0.1311 0.6886 -2.7402
H -0.3589 -1.0934 -1.5722
C -2.1927 -4.2326 1.9838
H -2.0085 -5.2899 2.1017
N 1.6369 0.8835 1.0440
N -3.3226 -3.7406 2.5213
H 2.2871 3.4130 0.9277
O -2.7299 1.8911 0.9455
H 0.8868 0.6940 1.6905
H -0.8486 0.3460 -3.4865
N -1.0310 0.4683 0.4255
H -0.3943 -3.8106 0.8840
H 0.5261 -1.8357 -3.7432
H -0.3846 2.4078 0.2259
H 1.1357 4.1984 -0.1874
N -1.5187 -2.1034 1.1554
H -4.4420 -2.0386 2.8059
C -0.7989 1.6515 -1.7511
C 1.1881 1.0474 -0.2935
H -3.7962 0.0452 1.9666
H -1.8786 1.5112 -1.7238
H 1.6482 -2.2643 -2.4422
H -0.7580 -0.5088 0.4307
C -1.3059 -3.4182 1.3125
O 4.0738 0.5729 0.7221
H 0.6748 1.1941 -3.2730
N -2.9265 -0.2710 1.5720
H 3.9380 -0.1716 2.9971
O 1.3920 -0.1599 -1.0160
H 2.8791 4.4133 -0.4151
O 3.0288 0.0154 2.7616
H 3.9008 0.9890 -0.1309
B 2.9431 0.4815 1.4755
C -0.2828 1.4701 -0.3176
S 2.2294 2.2866 -1.1904
C 2.1064 3.7160 -0.1005

### C[Si](C)(C)[C@H]1C[C@H](C#N)[C@]2(C#N)[C@@H](Cl)[C@H](O)C[C@@H]2N1, C13H20ClN3OSi

Harmonic vibrations (cm^-1): 27, 36, 69, 76, 99, 105, 119, 126, 146, 147, 152, 159, 171, 189, 204, 212, 222, 224, 248, 285, 301, 322, 340, 370, 378, 402, 447, 458, 488, 514, 537, 563, 586, 617, 638, 667, 679, 701, 704, 748, 760, 765, 781, 808, 856, 860, 864, 868, 888, 899, 923, 968, 1015, 1018, 1041, 1065, 1076, 1103, 1116, 1155, 1161, 1178, 1190, 1223, 1254, 1266, 1283, 1287, 1289, 1292, 1295, 1303, 1315, 1339, 1350, 1352, 1388, 1391, 1392, 1443, 1458, 1461, 1463, 1470, 1474, 1480, 1498, 1499, 1503, 2281, 2287, 3018, 3024, 3025, 3028, 3030, 3035, 3059, 3077, 3088, 3093, 3103, 3105, 3107, 3109, 3112, 3112, 3119, 3137, 3516, 3821
Zero-point energy: 831 kJ/mol
Entropy at 298.15 K (vibrations below 60 cm^-1 counted as 60): 630.3 J/(mol K)
Rotational constants (GHz): 0.559, 0.205, 0.199

39
C[Si](C)(C)[C@H]1C[C@H](C#N)[C@]2(C#N)[C@@H](Cl)[C@H](O)C[C@@H]2N1
C -0.4971 -1.5396 -1.4196
C -1.0175 0.0170 0.5830
H 1.4168 3.4443 0.3171
C 2.1636 0.6650 1.9137
Cl -3.5826 -2.9353 -0.5744
C -2.3800 0.5065 1.0987
C 2.3647 3.0252 -0.0213
H -0.4635 -2.5953 -1.6912
N -0.5351 -3.2519 1.5428
H -5.2191 -1.0326 0.9237
H -2.7648 1.2837 0.4356
H 1.5697 -1.2158 -1.9926
H 0.9398 1.0248 -1.8658
O -4.6534 -0.2567 0.9589
H 2.0725 -0.4158 2.0373
C -3.3190 -0.6882 1.0111
H -3.1112 -0.7175 -1.1139
N -0.4016 0.9807 -0.2951
H 1.2943 1.1381 2.3721
Si 2.3411 1.1683 0.1228
C 0.9126 -0.9960 -1.1525
C 0.8759 0.5244 -0.8949
H -3.1590 -1.3762 1.8486
C -0.9106 -2.4504 0.7973
H -1.0550 1.2492 -1.0202
H -0.3334 -0.1719 1.4088
C 3.9025 0.4270 -0.5903
H 3.0439 0.9837 2.4747
H 4.7844 0.8246 -0.0857
H 4.0005 0.6554 -1.6530
C -1.3197 -1.3798 -0.1166
H 3.1625 3.4572 0.5842
H 1.3027 -1.5451 -0.2909
H 2.5230 3.3393 -1.0538
H 3.9214 -0.6582 -0.4774
C -1.1165 -0.8235 -2.5379
N -1.5920 -0.2347 -3.4129
H -2.3209 0.9226 2.1004
C -2.8400 -1.3527 -0.2708

### C[Si](C)(C)[C@H]1C[C@H](C#N)[C@@]2(C#N)[C@@H](C[C@H](O)[C@@H]2Cl)N1, C13H20ClN3OSi

Harmonic vibrations (cm^-1): 30, 40, 72, 81, 88, 105, 114, 126, 139, 145, 153, 162, 174, 184, 193, 199, 216, 235, 254, 275, 307, 325, 349, 368, 376, 400, 445, 472, 501, 512, 533, 598, 605, 639, 644, 679, 688, 703, 707, 746, 752, 766, 807, 822, 846, 862, 866, 869, 877, 890, 910, 962, 995, 1020, 1041, 1051, 1073, 1087, 1127, 1144, 1180, 1200, 1218, 1224, 1254, 1268, 1274, 1289, 1290, 1292, 1298, 1302, 1318, 1339, 1345, 1369, 1388, 1392, 1408, 1417, 1457, 1460, 1462, 1468, 1473, 1478, 1486, 1492, 1505, 2284, 2289, 2995, 3026, 3026, 3026, 3030, 3044, 3045, 3065, 3070, 3094, 3100, 3107, 3108, 3108, 3112, 3112, 3120, 3139, 3482, 3799
Zero-point energy: 831 kJ/mol
Entropy at 298.15 K (vibrations below 60 cm^-1 counted as 60): 630.8 J/(mol K)
Rotational constants (GHz): 0.583, 0.205, 0.187

39
C[Si](C)(C)[C@H]1C[C@H](C#N)[C@@]2(C#N)[C@@H](C[C@H](O)[C@@H]2Cl)N1
H -2.7248 2.0844 -1.5934
H -1.5801 3.3430 -2.0597
N 3.3546 -0.0386 -1.8899
H 0.5614 -5.0954 0.4648
N -0.8235 -0.1324 -0.5211
H -1.3643 -0.3492 0.3108
C 0.4463 -1.8518 1.4792
C 1.0785 -1.6145 0.1760
H 0.5369 3.7129 1.6352
H -2.8519 1.1377 1.3608
N -0.0741 -1.9311 2.5092
C 1.1806 0.8330 0.6852
H -2.9069 3.7249 -0.9628
H 2.7502 -0.6113 1.1367
O -0.1505 -4.5162 0.1761
H -1.5128 -2.7353 -0.3614
C -2.1628 1.9307 1.6557
C 0.3356 -3.6886 -0.8526
H -0.6652 4.8125 0.9701
C 0.0142 1.0625 -0.2916
C 2.7832 -0.2011 -0.8973
C -2.1802 2.9580 -1.2342
H 0.5502 -4.2749 -1.7484
Cl 2.7221 -3.8248 0.5803
H 0.5381 -0.9930 -1.7800
H 0.4410 1.3256 -1.2683
H -1.5569 1.5576 2.4832
C 1.6076 -2.9002 -0.4448
H 1.8297 1.7087 0.6969
H -1.1700 -2.6515 -2.0918
H -2.7657 2.7567 2.0364
H 0.8034 0.6927 1.7008
C -0.0450 3.9442 0.7421
Si -1.1110 2.5016 0.2203
H 2.1687 -2.6355 -1.3403
C -0.0111 -1.2670 -0.8733
C 2.0293 -0.4127 0.3414
C -0.7248 -2.5957 -1.1025
H 0.6500 4.2340 -0.0476